**Conformers (computed, gas phase, atoms numbered as in the SMILES, hydrogens last, machine-learned potential, ±0.4 kJ/mol)**

C=C(C)CN(C)/C=C/CC#N

conformer	shape	ΔE (kJ/mol)
1	C1-C2-C4-N5 119°; C2-C4-N5-C6 -61°; C4-N5-C7-C8 -155°; C7-C8-C9-C10 -9°	0.0
2	C1-C2-C4-N5 119°; C2-C4-N5-C6 -60°; C4-N5-C7-C8 -154°; C7-C8-C9-C10 -119°	2.1
3	C1-C2-C4-N5 -8°; C2-C4-N5-C6 -74°; C4-N5-C7-C8 -161°; C7-C8-C9-C10 -4°	2.8
4	C1-C2-C4-N5 -120°; C2-C4-N5-C6 60°; C4-N5-C7-C8 155°; C7-C8-C9-C10 -114°	3.0
5	C1-C2-C4-N5 -9°; C2-C4-N5-C6 -75°; C4-N5-C7-C8 -160°; C7-C8-C9-C10 -120°	4.3

C=C(C)CN(C)/C=C\CC#N

conformer	shape	ΔE (kJ/mol)
1	C1-C2-C4-N5 -1°; C2-C4-N5-C6 -94°; C4-N5-C7-C8 -45°; C7-C8-C9-C10 101°	0.0
2	C1-C2-C4-N5 119°; C2-C4-N5-C6 -64°; C4-N5-C7-C8 -157°; C7-C8-C9-C10 -91°	4.1
3	C1-C2-C4-N5 -5°; C2-C4-N5-C6 -90°; C4-N5-C7-C8 -48°; C7-C8-C9-C10 -139°	5.3
4	C1-C2-C4-N5 -9°; C2-C4-N5-C6 -78°; C4-N5-C7-C8 -159°; C7-C8-C9-C10 130°	9.3